# Calculated bond dissociation enthalpies (isolated molecules, 298.15 K, machine-learned potential, ±0.5 kcal/mol)

## CNc1cccc(C)c1

| bond | radicals formed | bond dissociation enthalpy (kcal/mol) |
| --- | --- | --- |
| C-N | [CH3] (methyl radical) + Cc1cccc([NH])c1 | 71.6 |
| C-N | C[NH] + Cc1c[c]ccc1 | 100.2 |
| C-C | CNc1c[c]ccc1 + [CH3] (methyl radical) | 102.7 |
| C-H | [CH2]Nc1cccc(C)c1 + [H] (hydrogen atom) | 91.3 |
| N-H | C[N]c1cccc(C)c1 + [H] (hydrogen atom) | 88.1 |
| C-H | CNc1[c]ccc(C)c1 + [H] (hydrogen atom) | 113.0 |
| C-H | CNc1c[c]cc(C)c1 + [H] (hydrogen atom) | 112.2 |
| C-H | CNc1cc[c]c(C)c1 + [H] (hydrogen atom) | 113.6 |
| C-H | [CH2]c1cccc(NC)c1 + [H] (hydrogen atom) | 89.4 |
| C-H | CNc1[c]c(C)ccc1 + [H] (hydrogen atom) | 112.5 |

## CNc1cccc(C2CC2)c1

| bond | radicals formed | bond dissociation enthalpy (kcal/mol) |
| --- | --- | --- |
| C-N | [CH3] (methyl radical) + [NH]c1cccc(C2CC2)c1 | 71.8 |
| C-N | C[NH] + [c]1cccc(C2CC2)c1 | 100.2 |
| C-C | CNc1c[c]ccc1 + [CH]1CC1 | 112.1 |
| C-H | [CH2]Nc1cccc(C2CC2)c1 + [H] (hydrogen atom) | 91.2 |
| N-H | C[N]c1cccc(C2CC2)c1 + [H] (hydrogen atom) | 88.3 |
| C-H | CNc1[c]ccc(C2CC2)c1 + [H] (hydrogen atom) | 113.1 |
| C-H | CNc1c[c]cc(C2CC2)c1 + [H] (hydrogen atom) | 112.1 |
| C-H | CNc1cc[c]c(C2CC2)c1 + [H] (hydrogen atom) | 113.1 |
| C-H | CNc1cccc([C]2CC2)c1 + [H] (hydrogen atom) | 97.6 |
| C-H | CNc1cccc(C2[CH]C2)c1 + [H] (hydrogen atom) | 108.0 |
| C-H | CNc1[c]c(C2CC2)ccc1 + [H] (hydrogen atom) | 112.1 |

## CNc1cccc(C=O)c1

| bond | radicals formed | bond dissociation enthalpy (kcal/mol) |
| --- | --- | --- |
| C-N | [CH3] (methyl radical) + [NH]c1cccc(C=O)c1 | 73.6 |
| C-N | C[NH] + O=Cc1c[c]ccc1 | 101.6 |
| C-C | CNc1c[c]ccc1 + [CH]=O (formyl radical) | 99.7 |
| C-H | [CH2]Nc1cccc(C=O)c1 + [H] (hydrogen atom) | 91.9 |
| N-H | C[N]c1cccc(C=O)c1 + [H] (hydrogen atom) | 89.7 |
| C-H | CNc1[c]ccc(C=O)c1 + [H] (hydrogen atom) | 113.0 |
| C-H | CNc1c[c]cc(C=O)c1 + [H] (hydrogen atom) | 112.7 |
| C-H | CNc1cc[c]c(C=O)c1 + [H] (hydrogen atom) | 114.5 |
| C-H | CNc1cccc([C]=O)c1 + [H] (hydrogen atom) | 91.1 |
| C-H | CNc1[c]c(C=O)ccc1 + [H] (hydrogen atom) | 114.6 |

## CNc1cccc(Cl)c1

| bond | radicals formed | bond dissociation enthalpy (kcal/mol) |
| --- | --- | --- |
| C-N | [CH3] (methyl radical) + [NH]c1cccc(Cl)c1 | 73.2 |
| C-N | C[NH] + Clc1c[c]ccc1 | 101.1 |
| C-Cl | CNc1c[c]ccc1 + [Cl] (chlorine atom) | 97.1 |
| C-H | [CH2]Nc1cccc(Cl)c1 + [H] (hydrogen atom) | 91.7 |
| N-H | C[N]c1cccc(Cl)c1 + [H] (hydrogen atom) | 89.2 |
| C-H | CNc1[c]ccc(Cl)c1 + [H] (hydrogen atom) | 113.5 |
| C-H | CNc1c[c]cc(Cl)c1 + [H] (hydrogen atom) | 112.6 |
| C-H | CNc1cc[c]c(Cl)c1 + [H] (hydrogen atom) | 115.5 |
| C-H | CNc1[c]c(Cl)ccc1 + [H] (hydrogen atom) | 114.5 |